Reaction enthalpies from bond strengths (calculated, isolated molecules, 298.15 K, bond dissociation enthalpies in kJ/mol, ±3 kJ/mol)

CC(=O)OCNC(=O)C(S)CC(C)(C)C + OO -> CC(=O)OCNC(=O)O + CC(C)(C)CC(O)S; broken C-C in CC(=O)OCNC(=O)C(S)CC(C)(C)C 339.8, O-O in OO 209.5; formed C-O in CC(=O)OCNC(=O)O 460.6, C-O in CC(C)(C)CC(O)S 374.9; ΔH 549.3 - 835.5 = -286.2 kJ/mol